**Computed enthalpies of isomers of C17H35N4OP (isolated molecules, 298.15 K, ±1.4 kJ/mol)**

isomer	ΔH relative to the lowest isomer listed (kJ/mol)
C[C@H]1C[C@@H]([P@](C)CNN)CC[C@@H]1NCC(=O)NC1CCCCC1	0.0
C[C@H]1C[C@H]([P@](C)CNN)CC[C@H]1NCC(=O)NC1CCCCC1	8.2
C[C@H]1C[C@H]([P@](C)CNN)CC[C@@H]1NCC(=O)NC1CCCCC1	15.2